Bond lengths and angles (computed, isolated molecules, atoms numbered as in the SMILES, hydrogens last)

**C#C[C@@H]1COC[C@@H]1S(=O)(=O)N(C(=O)O)[C@H]1CCCC[C@@H](C)CC1**

| bond | length (Å) |
| --- | --- |
| C1#C2 | 1.204 |
| C2-C3 | 1.461 |
| C3-C4 | 1.533 |
| C4-O5 | 1.424 |
| O5-C6 | 1.424 |
| C6-C7 | 1.527 |
| C7-S8 | 1.783 |
| S8=O9 | 1.421 |
| S8=O10 | 1.438 |
| S8-N11 | 1.651 |
| N11-C12 | 1.421 |
| C12=O13 | 1.198 |
| C12-O14 | 1.323 |
| N11-C15 | 1.495 |
| C15-C16 | 1.530 |
| C16-C17 | 1.531 |
| C17-C18 | 1.537 |
| C18-C19 | 1.534 |
| C19-C20 | 1.528 |
| C20-C21 | 1.526 |
| C20-C22 | 1.528 |
| C22-C23 | 1.530 |
| C7-C3 | 1.542 |
| C23-C15 | 1.537 |

| angle | value (degrees) |
| --- | --- |
| C1-C2-C3 | 178.7 |
| C2-C3-C4 | 111.6 |
| C2-C3-C7 | 113.6 |
| C4-C3-C7 | 98.5 |
| C3-C4-O5 | 106.2 |
| C4-O5-C6 | 110.2 |
| O5-C6-C7 | 104.9 |
| C6-C7-S8 | 116.2 |
| C6-C7-C3 | 101.8 |
| S8-C7-C3 | 113.9 |
| C7-S8-O9 | 109.5 |
| C7-S8-O10 | 106.2 |
| C7-S8-N11 | 104.0 |
| O9-S8-O10 | 119.9 |

**C#C[C@@H]1COC[C@@H]1S(=O)(=O)N(C(=O)O)[C@H]1CCCC[C@H](C)CC1**

| bond | length (Å) |
| --- | --- |
| C1#C2 | 1.204 |
| C2-C3 | 1.455 |
| C3-C4 | 1.531 |
| C4-O5 | 1.415 |
| O5-C6 | 1.416 |
| C6-C7 | 1.546 |
| C7-S8 | 1.782 |
| S8=O9 | 1.420 |
| S8=O10 | 1.427 |
| S8-N11 | 1.691 |
| N11-C12 | 1.385 |
| C12=O13 | 1.204 |
| C12-O14 | 1.347 |
| N11-C15 | 1.495 |
| C15-C16 | 1.532 |
| C16-C17 | 1.536 |
| C17-C18 | 1.530 |
| C18-C19 | 1.526 |
| C19-C20 | 1.530 |
| C20-C21 | 1.524 |
| C20-C22 | 1.533 |
| C22-C23 | 1.533 |
| C7-C3 | 1.554 |
| C23-C15 | 1.532 |

| angle | value (degrees) |
| --- | --- |
| C1-C2-C3 | 177.5 |
| C2-C3-C4 | 114.0 |
| C2-C3-C7 | 118.4 |
| C4-C3-C7 | 101.6 |
| C3-C4-O5 | 103.4 |
| C4-O5-C6 | 105.8 |
| O5-C6-C7 | 106.4 |
| C6-C7-S8 | 110.9 |
| C6-C7-C3 | 103.1 |
| S8-C7-C3 | 113.2 |
| C7-S8-O9 | 109.7 |
| C7-S8-O10 | 108.2 |
| C7-S8-N11 | 102.6 |
| O9-S8-O10 | 121.0 |

**C#C[C@@H]1COC[C@H]1S(=O)(=O)N(C(=O)O)[C@@H]1CCCC[C@@H](C)CC1**

| bond | length (Å) |
| --- | --- |
| C1#C2 | 1.205 |
| C2-C3 | 1.460 |
| C3-C4 | 1.536 |
| C4-O5 | 1.415 |
| O5-C6 | 1.413 |
| C6-C7 | 1.543 |
| C7-S8 | 1.776 |
| S8=O9 | 1.430 |
| S8=O10 | 1.421 |
| S8-N11 | 1.680 |
| N11-C12 | 1.385 |
| C12=O13 | 1.203 |
| C12-O14 | 1.346 |
| N11-C15 | 1.494 |
| C15-C16 | 1.537 |
| C16-C17 | 1.530 |
| C17-C18 | 1.530 |
| C18-C19 | 1.535 |
| C19-C20 | 1.536 |
| C20-C21 | 1.525 |
| C20-C22 | 1.532 |
| C22-C23 | 1.525 |
| C7-C3 | 1.553 |
| C23-C15 | 1.527 |

| angle | value (degrees) |
| --- | --- |
| C1-C2-C3 | 179.4 |
| C2-C3-C4 | 112.2 |
| C2-C3-C7 | 110.9 |
| C4-C3-C7 | 101.3 |
| C3-C4-O5 | 104.5 |
| C4-O5-C6 | 105.7 |
| O5-C6-C7 | 105.9 |
| C6-C7-S8 | 112.2 |
| C6-C7-C3 | 104.1 |
| S8-C7-C3 | 109.0 |
| C7-S8-O9 | 107.8 |
| C7-S8-O10 | 109.1 |
| C7-S8-N11 | 103.8 |
| O9-S8-O10 | 120.1 |